Distorted molecules, calculated positions (nm) and forces (kJ/mol/nm, ±9). Atoms in the order of the SMILES, hydrogens last

CC/C(=N/CC(=O)OC)OC:

Energy above the relaxed shape: 27.9 kJ/mol

C1: at (0.1778, 0.2613, 0.1162); force (-10, 1, 13)
C2: at (0.1164, 0.1344, 0.1726); force (-22, -20, 1)
C3: at (0.0103, 0.0761, 0.0839); force (390, 122, 511)
N4: at (-0.0209, 0.1303, -0.0262); force (464, -307, 768)
C5: at (-0.1179, 0.0561, -0.0974); force (-1400, 2544, -3880)
C6: at (-0.0689, -0.0660, -0.1665); force (215, -682, 490)
O7: at (0.0371, -0.1181, -0.1442); force (279, -162, -220)
O8: at (-0.1599, -0.1162, -0.2518); force (-21, 174, 27)
C9: at (-0.1210, -0.2387, -0.3144); force (40, 42, -29)
O10: at (-0.0568, -0.0339, 0.1278); force (73, 64, -22)
C11: at (0.0049, -0.1178, 0.2244); force (27, 0, 25)
H12: at (0.2241, 0.2418, 0.0199); force (3, 0, -12)
H13: at (0.2533, 0.2997, 0.1846); force (-8, -3, -10)
H14: at (0.1018, 0.3375, 0.1010); force (7, 3, 5)
H15: at (0.0721, 0.1533, 0.2707); force (8, 2, 15)
H16: at (0.1939, 0.0590, 0.1883); force (-3, 1, 2)
H17: at (-0.1521, 0.1272, -0.1872); force (535, -1407, 1588)
H18: at (-0.2104, 0.0364, -0.0484); force (-560, -356, 705)
H19: at (-0.2047, -0.2676, -0.3769); force (3, 14, 11)
H20: at (-0.0317, -0.2236, -0.3746); force (-8, -11, 8)
H21: at (-0.1008, -0.3147, -0.2395); force (2, -14, 17)
H22: at (-0.0657, -0.1980, 0.2430); force (-3, -4, -5)
H23: at (0.0976, -0.1598, 0.1854); force (-11, 7, 0)
H24: at (0.0243, -0.0649, 0.3176); force (0, -5, -7)

C1=C(c2ccncc2)[C@@H](c2ccco2)CC1:

Energy above the relaxed shape: 280.9 kJ/mol

C1: at (-0.1164, -0.0456, 0.1701); force (-82, -90, -18)
C2: at (-0.0178, -0.0570, 0.0798); force (-371, -362, 219)
C3: at (-0.0004, -0.1643, -0.0187); force (4294, 5508, -1386)
C4: at (0.0915, -0.1530, -0.1231); force (1085, 1267, -445)
C5: at (0.1048, -0.2573, -0.2140); force (126, -115, -240)
N6: at (0.0345, -0.3704, -0.2089); force (771, -845, -1518)
C7: at (-0.0532, -0.3811, -0.1084); force (1823, -4060, -5195)
C8: at (-0.0523, -0.2781, -0.0363); force (-9980, -2108, 10943)
C9: at (0.0747, 0.0629, 0.0877); force (42, -51, -71)
C10: at (0.0449, 0.1601, -0.0215); force (-17, 3, -34)
C11: at (-0.0596, 0.1767, -0.1065); force (6, -11, 11)
C12: at (-0.0305, 0.2936, -0.1842); force (18, -8, 10)
C13: at (0.0893, 0.3388, -0.1403); force (-21, -16, -4)
O14: at (0.1372, 0.2587, -0.0410); force (3, 9, 3)
C15: at (0.0420, 0.1208, 0.2271); force (7, -20, 17)
C16: at (-0.1032, 0.0785, 0.2535); force (23, -1, -23)
H17: at (-0.1989, -0.1149, 0.1803); force (50, -16, -24)
H18: at (0.1513, -0.0637, -0.1351); force (125, -5, -149)
H19: at (0.1757, -0.2491, -0.2954); force (-5, 16, 15)
H20: at (-0.1096, -0.4734, -0.1044); force (-107, 352, 385)
H21: at (-0.1453, -0.3003, 0.0666); force (2188, 535, -2450)
H22: at (0.1799, 0.0345, 0.0807); force (10, 9, -4)
H23: at (-0.1459, 0.1127, -0.1134); force (3, 10, -1)
H24: at (-0.0903, 0.3373, -0.2621); force (-4, 6, -7)
H25: at (0.1516, 0.4218, -0.1678); force (10, 8, 1)
H26: at (0.0577, 0.2283, 0.2316); force (6, 0, -11)
H27: at (0.1071, 0.0736, 0.3007); force (-1, 1, -7)
H28: at (-0.1743, 0.1545, 0.2197); force (-2, -8, 0)
H29: at (-0.1231, 0.0607, 0.3592); force (-1, -4, -17)